Calculated bond lengths and angles (gas phase, atoms numbered as in the SMILES, hydrogens last)

**CC(=O)OC/C(Br)=N\O**

bond: length (Å)
C1-C2: 1.496
C2=O3: 1.201
C2-O4: 1.356
O4-C5: 1.418
C5-C6: 1.506
C6-Br7: 1.877
C6=N8: 1.270
N8-O9: 1.406

angle: value (degrees)
C1-C2-O3: 126.5
C1-C2-O4: 110.7
O3-C2-O4: 122.8
C2-O4-C5: 114.5
O4-C5-C6: 113.4
C5-C6-Br7: 119.2
C5-C6-N8: 125.0
Br7-C6-N8: 115.8
C6-N8-O9: 109.9

**N#Cc1cc(F)no1**

bond: length (Å)
N1#C2: 1.157
C2-C3: 1.421
C3:C4: 1.355
C4:C5: 1.414
C5-F6: 1.310
C5:N7: 1.302
N7:O8: 1.384
O8:C3: 1.348

angle: value (degrees)
N1-C2-C3: 178.7
C2-C3-C4: 131.6
C2-C3-O8: 117.3
C4-C3-O8: 111.1
C3-C4-C5: 101.5
C4-C5-F6: 125.9
C4-C5-N7: 114.1
F6-C5-N7: 120.0
C5-N7-O8: 104.6
N7-O8-C3: 108.7

**O=C[C@@H]1C(=O)OC[C@@H]1C1CC1**

bond: length (Å)
O1=C2: 1.205
C2-C3: 1.510
C3-C4: 1.518
C4=O5: 1.196
C4-O6: 1.353
O6-C7: 1.439
C7-C8: 1.529
C8-C9: 1.507
C9-C10: 1.501
C10-C11: 1.505
C8-C3: 1.537
C11-C9: 1.502

angle: value (degrees)
O1-C2-C3: 122.5
C2-C3-C4: 112.8
C2-C3-C8: 114.9
C4-C3-C8: 102.2
C3-C4-O5: 127.6
C3-C4-O6: 109.3
O5-C4-O6: 123.1
C4-O6-C7: 110.0
O6-C7-C8: 105.4
C7-C8-C9: 111.6
C7-C8-C3: 100.0
C9-C8-C3: 112.6
C8-C9-C10: 118.8
C8-C9-C11: 119.3